## Computed enthalpies of isomers (isolated molecules, 298.15 K, ±0.7 kcal/mol)

### C9H14O4S

{"isomer": "COC(=O)[C@H]1C=CCC[C@@H]1S(C)(=O)=O", "delta_h_relative_to_the_lowest_isomer_listed_kcal_per_mol": 0.0}
{"isomer": "C=C[C@H](C[C@@H](C=C)S(C)(=O)=O)C(=O)O", "delta_h_relative_to_the_lowest_isomer_listed_kcal_per_mol": 12.2}
{"isomer": "C=C[C@H](OC(=O)CC(=C)C)S(C)(=O)=O", "delta_h_relative_to_the_lowest_isomer_listed_kcal_per_mol": 20.6}
{"isomer": "C=C[C@H](OC(=O)CC1CC1)S(C)(=O)=O", "delta_h_relative_to_the_lowest_isomer_listed_kcal_per_mol": 29.3}

### C12H19N3O2S2

{"isomer": "Nc1c(S(N)(=O)=O)ccnc1CSC1CCCCC1", "delta_h_relative_to_the_lowest_isomer_listed_kcal_per_mol": 0.0}
{"isomer": "O=S(=O)(N[C@]12CCCSC[C@H]1CCC2)c1cnc[nH]1", "delta_h_relative_to_the_lowest_isomer_listed_kcal_per_mol": 16.8}
{"isomer": "CN1CCC[C@H]2SCC[C@@H](S(=O)(=O)c3ccn[nH]3)[C@@H]21", "delta_h_relative_to_the_lowest_isomer_listed_kcal_per_mol": 33.0}
{"isomer": "C(COc1nnsn1)CO[C@H]1CS[C@@H]2CCC[C@H]2C1", "delta_h_relative_to_the_lowest_isomer_listed_kcal_per_mol": 38.2}
{"isomer": "CO[C@H]1C[C@H]2CSCN(CO)[C@]21SCn1cccn1", "delta_h_relative_to_the_lowest_isomer_listed_kcal_per_mol": 62.4}
{"isomer": "CN(C)c1nnc(S(C)(=O)=O)cc1CSC1CCC1", "delta_h_relative_to_the_lowest_isomer_listed_kcal_per_mol": 68.8}